Enthalpies of isomers (calculated, gas phase, 298.15 K)

C8H11ClO2 (±0.2 kcal/mol):

isomer: enthalpy above the lowest of these (kcal/mol)
- C=C/C=C(/CCO)C(=O)CCl: 3.0
- C=C/C=C(\CCO)C(=O)CCl: 0.0

C3H6N6O (±0.5 kcal/mol):

- CC(=O)n1nnnc1NN: 32.7
- NCNC(=O)c1nn[nH]n1: 9.7
- NCc1nnnn1C(N)=O: 2.8
- NCn1nnnc1C(N)=O: 2.3
- CNc1nnnn1C(N)=O: 0.0